Calculated bond strengths (gas phase, 298.15 K, machine-learned potential, ±1.9 kJ/mol)

C#CCN1CC1C#C:

| bond | radicals formed | bond dissociation enthalpy (kJ/mol) |
| --- | --- | --- |
| C-C | [C]#C + C#CC1CN1[CH2] | 501 |
| C-N | C#C[CH2] + C#CC1C[N]1 | 283 |
| C-C | C#CCN1[CH]C1 + [C]#C | 542 |
| C-H | [C]#CCN1CC1C#C + [H] (hydrogen atom) | 557 |
| C-H | C#C[CH]N1CC1C#C + [H] (hydrogen atom) | 356 |
| C-H | C#CCN1[CH]C1C#C + [H] (hydrogen atom) | 440 |
| C-H | C#CCN1C[C]1C#C + [H] (hydrogen atom) | 407 |
| C-H | [C]#CC1CN1CC#C + [H] (hydrogen atom) | 553 |

C1CC(N2CC2)C1:

| bond | radicals formed | bond dissociation enthalpy (kJ/mol) |
| --- | --- | --- |
| C-N | [CH]1CCC1 + C1C[N]1 | 342 |
| C-H | [CH]1CC(N2CC2)C1 + [H] (hydrogen atom) | 420 |
| C-H | [CH]1CCC1N1CC1 + [H] (hydrogen atom) | 424 |
| C-H | C1C[C](N2CC2)C1 + [H] (hydrogen atom) | 398 |
| C-H | [CH]1CN1C1CCC1 + [H] (hydrogen atom) | 438 |

C1CC1N1CC1:

| bond | radicals formed | bond dissociation enthalpy (kJ/mol) |
| --- | --- | --- |
| C-N | [CH]1CC1 + C1C[N]1 | 369 |
| C-H | [CH]1CC1N1CC1 + [H] (hydrogen atom) | 456 |
| C-H | C1C[C]1N1CC1 + [H] (hydrogen atom) | 427 |
| C-H | [CH]1CN1C1CC1 + [H] (hydrogen atom) | 438 |

C1OC1N1CC1:

| bond | radicals formed | bond dissociation enthalpy (kJ/mol) |
| --- | --- | --- |
| C-N | [CH]1CO1 + C1C[N]1 | 364 |
| C-H | [CH]1OC1N1CC1 + [H] (hydrogen atom) | 434 |
| C-H | C1O[C]1N1CC1 + [H] (hydrogen atom) | 419 |
| C-H | [CH]1CN1C1CO1 + [H] (hydrogen atom) | 440 |

C=C(C)C1CN1C=O:

| bond | radicals formed | bond dissociation enthalpy (kJ/mol) |
| --- | --- | --- |
| C-C | C=[C]C1CN1C=O + [CH3] (methyl radical) | 422 |
| C-C | C=[C]C + O=CN1[CH]C1 | 445 |
| C-N | C=C(C)C1C[N]1 + [CH]=O (formyl radical) | 355 |
| C-H | [CH]=C(C)C1CN1C=O + [H] (hydrogen atom) | 472 |
| C-H | [CH2]C(=C)C1CN1C=O + [H] (hydrogen atom) | 370 |
| C-H | C=C(C)[C]1CN1C=O + [H] (hydrogen atom) | 402 |
| C-H | C=C(C)C1[CH]N1C=O + [H] (hydrogen atom) | 453 |
| C-H | C=C(C)C1CN1[C]=O + [H] (hydrogen atom) | 395 |

C=C(C)C1CN1CC:

| bond | radicals formed | bond dissociation enthalpy (kJ/mol) |
| --- | --- | --- |
| C-C | C=[C]C1CN1CC + [CH3] (methyl radical) | 418 |
| C-C | C=[C]C + CCN1[CH]C1 | 441 |
| C-N | C=C(C)C1C[N]1 + [CH2]C (ethyl radical) | 336 |
| C-C | [CH2]N1CC1C(=C)C + [CH3] (methyl radical) | 361 |
| C-H | [CH]=C(C)C1CN1CC + [H] (hydrogen atom) | 471 |
| C-H | [CH2]C(=C)C1CN1CC + [H] (hydrogen atom) | 369 |
| C-H | C=C(C)[C]1CN1CC + [H] (hydrogen atom) | 397 |
| C-H | C=C(C)C1[CH]N1CC + [H] (hydrogen atom) | 439 |
| C-H | C=C(C)C1CN1[CH]C + [H] (hydrogen atom) | 396 |
| C-H | [CH2]CN1CC1C(=C)C + [H] (hydrogen atom) | 428 |

C=C(C)C1CN1S(C)=O:

| bond | radicals formed | bond dissociation enthalpy (kJ/mol) |
| --- | --- | --- |
| C-C | C=[C]C1CN1S(C)=O + [CH3] (methyl radical) | 419 |
| C-C | C=[C]C + CS(=O)N1[CH]C1 | 446 |
| N-S | C=C(C)C1C[N]1 + C[S]=O | 225 |
| C-S | C=C(C)C1CN1[S]=O + [CH3] (methyl radical) | 236 |
| C-H | [CH]=C(C)C1CN1S(C)=O + [H] (hydrogen atom) | 473 |
| C-H | [CH2]C(=C)C1CN1S(C)=O + [H] (hydrogen atom) | 370 |
| C-H | C=C(C)[C]1CN1S(C)=O + [H] (hydrogen atom) | 401 |
| C-H | C=C(C)C1[CH]N1S(C)=O + [H] (hydrogen atom) | 445 |
| C-H | [CH2]S(=O)N1CC1C(=C)C + [H] (hydrogen atom) | 432 |

C=C(C)N1CC1F:

| bond | radicals formed | bond dissociation enthalpy (kJ/mol) |
| --- | --- | --- |
| C-C | C=[C]N1CC1F + [CH3] (methyl radical) | 420 |
| C-N | C=[C]C + FC1C[N]1 | 402 |
| C-F | C=C(C)N1[CH]C1 + [F] (fluorine atom) | 503 |
| C-H | [CH]=C(C)N1CC1F + [H] (hydrogen atom) | 478 |
| C-H | [CH2]C(=C)N1CC1F + [H] (hydrogen atom) | 376 |
| C-H | C=C(C)N1[CH]C1F + [H] (hydrogen atom) | 436 |
| C-H | C=C(C)N1C[C]1F + [H] (hydrogen atom) | 447 |